Computed bond dissociation enthalpies of C=CC(C#CC)OC(=O)Cc1ccc(C)cc1 (isolated molecules, 298.15 K, machine-learned potential, ±3 kJ/mol):

bond  radicals formed                         bond dissociation enthalpy (kJ/mol)
C-C   [C]#CC(C=C)OC(=O)Cc1ccc(C)cc1 + [CH3]   530
C-H   C=CC(C#CC)OC(=O)Cc1[c]cc(C)cc1 + [H]    472
C-H   C=CC(C#CC)OC(=O)Cc1c[c]c(C)cc1 + [H]    471
C-H   [CH]=CC(C#CC)OC(=O)Cc1ccc(C)cc1 + [H]   468
C-H   C=[C]C(C#CC)OC(=O)Cc1ccc(C)cc1 + [H]    464
C-C   C=C[CH]OC(=O)Cc1ccc(C)cc1 + [C]#CC      442
C-C   C=CC(C#CC)OC(=O)Cc1cc[c]cc1 + [CH3]     432
C-O   C=CC([O])C#CC + Cc1ccc(C[C]=O)cc1       421
C-C   [CH2]C(=O)OC(C#CC)C=C + Cc1cc[c]cc1     414
C-H   [CH2]C#CC(C=C)OC(=O)Cc1ccc(C)cc1 + [H]  383
C-H   [CH2]c1ccc(CC(=O)OC(C#CC)C=C)cc1 + [H]  373
C-C   [CH]=C + CC#C[CH]OC(=O)Cc1ccc(C)cc1     368
C-H   C=CC(C#CC)OC(=O)[CH]c1ccc(C)cc1 + [H]   351
C-C   C=CC(C#CC)O[C]=O + [CH2]c1ccc(C)cc1     336
C-H   C=C[C](C#CC)OC(=O)Cc1ccc(C)cc1 + [H]    325
C-O   C=C[CH]C#CC + Cc1ccc(CC([O])=O)cc1      272